## Enthalpies of isomers (computed, gas phase, 298.15 K)

### C2H6BO6P (±0.2 kcal/mol)

{"isomer": "O=P(O)(O)O/C=C\\B(O)O", "relative_enthalpy_kcal_per_mol": 0.0}
{"isomer": "O=P(O)(O)O/C=C/B(O)O", "relative_enthalpy_kcal_per_mol": 4.4}

### C7H10N2O2 (±0.5 kcal/mol)

{"isomer": "NCC(=O)NCc1ccco1", "relative_enthalpy_kcal_per_mol": 0.0}
{"isomer": "CC(=O)ON1CC[C@H](C#N)C1", "relative_enthalpy_kcal_per_mol": 27.3}
{"isomer": "N#CCOC(=O)[C@H](N)C1CC1", "relative_enthalpy_kcal_per_mol": 20.5}
{"isomer": "C#CC[C@H](N)C(=O)NCC=O", "relative_enthalpy_kcal_per_mol": 29.0}
{"isomer": "C#CCNC(=O)[C@H](N)C(C)=O", "relative_enthalpy_kcal_per_mol": 24.6}
{"isomer": "C#C[C@H](N)C(=O)NCC(C)=O", "relative_enthalpy_kcal_per_mol": 26.1}
{"isomer": "CNC(=O)[C@H](N)c1ccco1", "relative_enthalpy_kcal_per_mol": 0.0}
{"isomer": "C#CCNC(=O)[C@H](N)[C@H]1CO1", "relative_enthalpy_kcal_per_mol": 54.5}

### C6H8FNO (±0.19 kcal/mol)

{"isomer": "C=CCCC(=O)/N=C\\F", "relative_enthalpy_kcal_per_mol": 0.7}
{"isomer": "C=CCCC(=O)/N=C/F", "relative_enthalpy_kcal_per_mol": 0.0}